**Reaction thermochemistry, calculated (isolated molecules, 298.15 K, machine-learned potential, ±3 kJ/mol)**

reaction	type	heat of reaction (kJ/mol)	ΔG (kJ/mol)
C=COC(=O)CCCl + BrBr -> O=C(CCCl)OC(Br)CBr	addition of bromine to the C=C bond	-114.1	-64.9
C=COC(=O)CCCl + O -> C=COC(=O)CCO + Cl	exchange of chlorine for hydroxyl	14.6	20.0
COc1nn[nH]n1 + ClCl -> ClCOc1nn[nH]n1 + Cl	chlorination of a saturated carbon	-118.1	-115.9
CC(=O)CCC(C)N + CN -> CN=C(C)CCC(C)N + O	imine formation with methylamine	1.6	5.3
CC(=O)CCC(C)N + CO -> COC(C)(O)CCC(C)N	addition of methanol to the carbonyl group	-29.0	26.4